## Computed tautomers (gas phase, 298.15 K, from a machine-learned potential, ±0.3 kcal/mol)

tautomer A: tautomer B | ΔH (A to B) (kcal/mol) | ΔG (A to B) (kcal/mol) | B at equilibrium (%)
COCC(O)C=O: COCC(=O)CO | -2.5 | -2.8 | >99
COC=C(O)CO: COCC(=O)CO | -9.2 | -9.1 | >99
COCC(O)=CO: COCC(=O)CO | -7.0 | -7.5 | >99
C=C(O)N=CC(=O)O: CC(=O)N=CC(=O)O | -12.0 | -12.9 | >99